# Electron affinities of radicals (computed, gas phase, 298.15 K, from a machine-learned potential, ±2 kJ/mol)

| radical | anion | electron affinity (kJ/mol) |
| --- | --- | --- |
| CN(C)c1cc(C[O])nc(N(C)C)n1 | CN(C)c1cc(C[O-])nc(N(C)C)n1 | 208 |